## Computed reaction thermochemistry (isolated molecules, 298.15 K, ±3 kJ/mol)

| reaction | type | ΔH (kJ/mol) | ΔG (kJ/mol) |
| --- | --- | --- | --- |
| O=Cc1csc(C(F)(F)F)n1 + chlorine, ClCl = O=Cc1nc(C(F)(F)F)sc1Cl + hydrogen chloride, Cl | chlorination of the aromatic ring | -92 | -90 |
| O=Cc1csc(C(F)(F)F)n1 + hydrogen, [H][H] = OCc1csc(C(F)(F)F)n1 | hydrogenation of the C=O bond | -74 | -38 |
| O=Cc1csc(C(F)(F)F)n1 + methanol, CO = COC(O)c1csc(C(F)(F)F)n1 | addition of methanol to the carbonyl group | -45 | 8 |
| O=Cc1csc(C(F)(F)F)n1 + hydrogen cyanide, C#N = N#CC(O)c1csc(C(F)(F)F)n1 | addition of hydrogen cyanide to the carbonyl group | -42 | 5 |